Electron affinities of radicals (computed, isolated molecules, 298.15 K, from a machine-learned potential, ±3 kJ/mol)

radical: anion | electron affinity (kJ/mol)
CSc1cccc(C(=O)OC[N]C(C)=O)c1: CSc1cccc(C(=O)OC[N-]C(C)=O)c1 | 303.2
[CH2]C(=O)NCOC(=O)c1cccc(SC)c1: [CH2-]C(=O)NCOC(=O)c1cccc(SC)c1 | 203.2
[CH2]C(=O)OCOC(=O)c1cccc(SC)c1: [CH2-]C(=O)OCOC(=O)c1cccc(SC)c1 | 227.8
Cc1cccc(C(=O)O[CH]C(=O)O)c1: Cc1cccc(C(=O)O[CH-]C(=O)O)c1 | 192.7
Cc1cccc(C(=O)OCC([O])=O)c1: Cc1cccc(C(=O)OCC(=O)[O-])c1 | 369.7